Calculated geometry (isolated molecules, Å, at the energy minimum):

C1C[C@H](CN[C@@H]2CC[C@H]3CC[C@@H]3C2)CN1, C13H24N2

Rotational constants (GHz): 1.517, 0.255, 0.235

39
C1C[C@H](CN[C@@H]2CC[C@H]3CC[C@@H]3C2)CN1 C13H24N2
C 1.304 0.031 -4.096
H 0.235 -1.018 2.471
C 1.908 -2.144 -1.375
H 1.656 -2.115 -4.373
C -0.750 1.473 3.436
C -2.768 0.724 2.313
H -3.207 2.628 1.644
H -1.135 3.526 2.746
N -2.396 2.071 1.880
H 1.023 1.200 -1.301
C -1.471 0.193 2.942
H -3.570 0.736 3.063
H 1.915 0.931 -4.013
C -0.635 -0.608 1.951
H -2.354 2.870 3.855
C 1.406 -1.380 -0.136
H 0.211 1.564 2.935
H -0.674 -1.241 -0.626
C 0.724 -0.385 -2.728
H -0.900 0.905 0.626
H 1.217 -2.080 0.679
H 1.187 -2.911 -1.670
H 2.847 -2.649 -1.139
H -0.679 0.949 -1.710
C 2.194 -1.245 -3.994
H -3.099 0.121 1.467
H -1.710 -0.466 3.777
H -0.032 -1.154 -2.928
C -1.674 2.624 3.028
H 2.764 -0.352 -2.138
N -0.188 0.211 0.833
H -1.234 -1.468 1.607
H -0.580 1.458 4.511
C 0.140 -0.537 -0.370
H 3.194 -1.218 -4.421
C 2.040 -1.109 -2.464
C 0.276 0.440 -1.548
H 2.191 -0.699 0.208
H 0.626 0.125 -4.941

O=C(Nc1ccncc1)c1ncn[nH]1, C8H7N5O

Rotational constants (GHz): 2.535, 0.324, 0.287

21
O=C(Nc1ccncc1)c1ncn[nH]1 C8H7N5O
N 0.157 -0.195 -0.063
C -1.557 -2.623 -2.889
C 2.802 0.866 2.225
C 1.107 2.357 2.434
C 0.837 0.559 0.897
H 0.727 3.251 2.911
H 3.791 0.552 2.531
N 2.326 1.969 2.811
N -2.720 -2.014 -3.067
N -2.630 -0.977 -2.216
H -3.371 -0.306 -2.111
H 0.623 -1.011 -0.434
H -1.298 -3.513 -3.432
N -0.738 -2.036 -1.978
H -0.659 2.074 1.234
C -1.455 -1.001 -1.578
O -1.843 0.933 -0.302
C 2.110 0.134 1.275
C -1.080 0.026 -0.578
C 0.318 1.705 1.493
H 2.552 -0.751 0.838

C[Si](C)(C)/C=C/C=C/C=C/CCO, C11H20OSi

Rotational constants (GHz): 1.901, 0.162, 0.158

33
C[Si](C)(C)/C=C/C=C/C=C/CCO C11H20OSi
C -0.483 -2.013 0.010
H 2.181 5.696 0.165
C 3.294 4.471 1.510
C 1.974 4.984 0.967
H -0.256 -3.950 -2.607
H 0.223 4.258 -0.162
H -3.536 -1.680 -1.086
H 3.875 5.301 1.906
C 1.164 2.598 0.675
Si -1.667 -3.268 -0.685
H -1.710 -4.691 1.345
C 0.349 0.292 0.355
H -1.384 -5.235 -2.169
H 0.065 -4.965 -1.203
H 3.122 3.770 2.332
C -2.463 -4.211 0.719
O 4.101 3.880 0.505
C 0.237 1.619 0.146
H -3.688 -3.116 -2.094
H 3.559 3.246 0.030
H 0.354 -2.355 0.618
H 1.461 5.548 1.753
C 1.054 3.917 0.449
H -0.586 1.991 -0.456
C -2.976 -2.394 -1.691
H -3.126 -4.990 0.339
H 1.974 2.213 1.286
C -0.723 -4.465 -1.767
H -1.391 -0.281 -0.782
H 1.171 -0.085 0.955
H -3.052 -3.548 1.354
C -0.577 -0.683 -0.184
H -2.538 -1.855 -2.533

C[Si](C)(C)/C=C/C=C/C=C\CCO, C11H20OSi

Rotational constants (GHz): 1.483, 0.196, 0.187

33
C[Si](C)(C)/C=C/C=C/C=C\CCO C11H20OSi
H 0.347 5.650 -1.939
H -0.229 -0.258 0.855
Si -0.977 -3.156 1.061
H -3.002 -4.566 0.832
H 0.963 -4.106 2.282
H 0.651 1.856 0.061
O -0.840 4.132 -1.174
H 1.356 3.876 0.326
H -0.437 -5.175 2.394
C 0.921 0.036 -0.944
H 1.346 -0.465 -1.809
C 1.812 2.175 -1.761
H -0.541 3.474 -1.808
C 1.516 4.415 -0.607
C 0.186 -0.782 -0.002
H 2.562 3.975 -2.495
C -2.426 -3.924 0.164
H -2.233 -1.285 2.104
H 2.216 1.645 -2.617
H -3.094 -3.157 -0.227
H 2.253 5.196 -0.414
C 1.092 1.366 -0.799
H -2.090 -4.534 -0.676
H 0.522 -5.128 0.916
C 0.120 -4.516 1.725
C 2.020 3.503 -1.683
H -2.162 -2.682 3.174
H 0.431 -2.577 -1.016
H -0.130 5.763 -0.242
H -0.757 -1.632 3.007
C -1.587 -2.086 2.464
C 0.202 5.076 -1.018
C -0.008 -2.110 -0.134

C[Si](C)(C)/C=C/C=C\C=C/CCO, C11H20OSi

Rotational constants (GHz): 1.649, 0.187, 0.185

33
C[Si](C)(C)/C=C/C=C\C=C/CCO C11H20OSi
C -2.602 1.479 1.797
H -0.400 0.607 0.361
H 1.505 -1.828 0.614
C 1.154 -0.903 0.170
C -0.029 -0.324 0.777
H -0.274 -1.813 2.204
H 1.225 0.299 -4.887
C 1.841 -0.403 -0.882
H 4.016 0.137 -2.602
C 3.348 0.585 -3.341
H 2.703 -0.961 -1.223
C -0.681 -0.878 1.819
H -3.415 -2.303 2.860
C -1.879 0.100 4.434
O 2.026 -0.018 -5.311
H 3.735 -0.948 -4.809
H -1.778 2.187 1.896
H -3.845 -1.512 1.345
H 0.691 1.408 -1.237
H -1.048 0.788 4.595
Si -2.202 -0.154 2.611
H -3.482 1.927 2.262
C -3.632 -1.338 2.401
H -2.758 0.510 4.934
H 3.929 1.314 -3.906
H 2.383 -1.303 -3.726
C 2.881 -0.512 -4.294
H -4.537 -0.944 2.867
C 1.523 0.818 -1.597
H 1.854 2.201 -3.117
H -1.630 -0.844 4.922
C 2.193 1.274 -2.671
H -2.817 1.354 0.735